A distorted molecule, calculated positions (Å) and forces (kJ/mol/Å, ±0.9). Atoms in the order of the SMILES, hydrogens last

## CS[C@H]1C(=O)OC[C@H]1Br

Energy above the relaxed shape: 101.0 kJ/mol

C1: at (1.770, 1.868, -0.125); force (-127.1, 45.9, 330.5)
S2: at (1.165, 0.440, -0.973); force (-81.2, -73.0, 86.6)
C3: at (0.259, -0.397, 0.515); force (162.9, -135.1, -278.1)
C4: at (-0.860, 0.435, 0.839); force (-85.3, 525.0, 311.9)
O5: at (-0.796, 1.465, 1.603); force (-63.1, -390.4, -280.8)
O6: at (-1.975, 0.057, 0.189); force (-10.3, 100.9, 80.2)
C7: at (-1.724, -1.069, -0.641); force (178.5, 25.6, 255.0)
C8: at (-0.471, -1.681, -0.013); force (143.1, 211.4, -194.5)
Br9: at (0.456, -2.801, -1.303); force (-3.2, 16.0, 23.6)
H10: at (2.416, 1.587, 0.770); force (-89.3, 28.5, -104.3)
H11: at (2.353, 2.427, -0.755); force (157.7, 94.4, -182.4)
H12: at (0.978, 2.626, 0.212); force (75.0, -145.2, -25.0)
H13: at (1.015, -0.517, 1.271); force (-5.1, -16.2, 33.2)
H14: at (-1.545, -0.719, -1.589); force (36.3, 45.5, -224.9)
H15: at (-2.546, -1.666, -0.536); force (-197.5, -160.7, -19.1)
H16: at (-0.591, -2.257, 0.820); force (-91.2, -172.9, 188.3)